Calculated positions (Å), displacements from the relaxed shape (Å), forces (eV/Å, ±0.009) and work on the way back, half of force times distance (eV), distorted molecules. Atoms in the order of the SMILES, hydrogens last

C[S@](=O)C(=O)Cc1ccc(C#N)cc1

C1: at (-0.669, 2.725, -0.611); moved by (-0.071, 0.057, 0.227); force (13.867, 1.515, -10.424); work (1.632)
S2: at (-2.012, 2.548, -0.006); moved by (0.093, 0.281, -0.076); force (-10.195, -6.057, 9.761); work (1.696)
O3: at (-1.883, 2.118, 1.576); moved by (-0.136, 0.026, 0.077); force (-0.050, 1.935, -3.168); work (0.093)
C4: at (-2.221, 0.593, -0.620); moved by (0.017, 0.014, 0.079); force (-0.319, 3.045, -0.684); work (0.008)
O5: at (-2.493, 0.647, -1.753); moved by (-0.003, 0.151, 0.115); force (-0.749, -0.733, -3.212); work (0.239)
C6: at (-2.030, -0.596, 0.135); moved by (-0.029, -0.024, -0.113); force (2.610, -1.374, 3.954); work (0.245)
C7: at (-0.419, -0.871, 0.378); moved by (0.096, -0.022, 0.089); force (-6.239, -3.857, -9.342); work (0.673)
C8: at (0.116, -1.607, -0.707); moved by (0.029, -0.079, 0.065); force (1.271, 0.044, -1.010); work (0.016)
C9: at (1.604, -1.889, -0.906); moved by (0.151, -0.127, -0.134); force (-9.311, 13.503, 21.820); work (3.022)
C10: at (2.201, -1.285, 0.296); moved by (-0.029, 0.027, -0.001); force (1.649, -2.281, -1.089); work (0.054)
C11: at (3.677, -1.551, 0.347); moved by (0.032, -0.002, 0.045); force (3.690, 0.358, -0.710); work (-0.043)
N12: at (4.879, -1.682, 0.182); moved by (0.091, 0.056, -0.122); force (-5.366, 0.460, 0.941); work (0.289)
C13: at (1.444, -0.645, 1.519); moved by (-0.192, -0.016, 0.160); force (22.632, -4.998, -1.790); work (2.276)
C14: at (0.337, -0.454, 1.309); moved by (0.069, -0.058, -0.040); force (-17.524, 7.348, 7.746); work (0.973)
H15: at (-0.744, 2.561, -1.953); moved by (0.061, -0.008, -0.051); force (-0.727, 0.743, 3.420); work (0.112)
H16: at (-0.315, 3.784, -0.619); moved by (0.035, 0.087, -0.029); force (-0.196, -0.639, 0.259); work (0.035)
H17: at (0.325, 2.070, -0.734); moved by (0.131, 0.075, -0.216); force (-2.190, 0.768, 1.769); work (0.306)
H18: at (-2.699, -1.437, 0.014); moved by (-0.153, -0.006, 0.155); force (0.525, -0.642, -2.160); work (0.206)
H19: at (-2.445, -0.523, 1.101); moved by (-0.084, -0.215, -0.139); force (0.079, 1.541, 1.970); work (0.306)
H20: at (-0.600, -1.887, -1.510); moved by (-0.083, -0.018, 0.092); force (0.694, 0.029, 0.624); work (0.000)
H21: at (1.774, -2.307, -1.594); moved by (-0.148, -0.017, -0.004); force (5.773, -10.196, -16.582); work (0.307)
H22: at (2.206, -0.378, 2.241); moved by (-0.040, -0.094, 0.061); force (-0.819, 0.177, 0.466); work (-0.022)
H23: at (-0.228, 0.035, 2.286); moved by (-0.032, -0.123, 0.134); force (0.894, -0.688, -2.560); work (0.144)

Sum of the work: 12.567 eV. Energy above the relaxed shape: 11.904 eV

CC(C)(C)[C@H]1C=C(F)C1

C1: at (-0.126, -0.553, 1.676); moved by (-0.049, -0.023, 0.128); force (2.275, 3.579, -1.545); work (0.196)
C2: at (0.042, 0.584, 0.427); moved by (0.084, 0.040, -0.037); force (-4.961, -1.196, 5.536); work (0.335)
C3: at (-1.466, 1.208, 0.576); moved by (-0.105, -0.104, 0.120); force (6.505, 0.588, -11.705); work (1.074)
C4: at (1.142, 1.533, 0.739); moved by (0.038, 0.023, -0.023); force (0.234, 1.814, 1.399); work (-0.009)
C5: at (0.161, -0.030, -0.829); moved by (-0.026, 0.021, 0.099); force (1.599, -2.217, -6.189); work (0.350)
C6: at (1.320, -1.183, -1.105); moved by (0.005, -0.121, 0.005); force (2.472, 8.795, 3.474); work (0.517)
C7: at (0.623, -2.088, -1.469); moved by (0.172, -0.103, 0.061); force (-11.317, -6.986, -4.070); work (0.738)
F8: at (0.658, -3.415, -1.912); moved by (0.066, -0.178, 0.042); force (0.818, 2.380, 0.879); work (0.166)
C9: at (-0.864, -1.073, -1.435); moved by (-0.067, 0.099, -0.013); force (2.257, -3.089, 2.192); work (0.243)
H10: at (0.830, -1.038, 1.508); moved by (-0.032, 0.043, -0.083); force (0.278, -0.321, 1.659); work (0.080)
H11: at (-0.487, -0.016, 2.590); moved by (-0.245, 0.051, 0.068); force (1.460, -0.516, -0.458); work (0.208)
H12: at (-0.861, -1.229, 1.490); moved by (0.021, 0.019, 0.106); force (-2.161, -1.908, -1.100); work (0.099)
H13: at (-1.327, 2.122, -0.417); moved by (0.032, 0.040, -0.100); force (-0.997, -2.084, 2.947); work (0.205)
H14: at (-2.249, 0.654, 0.264); moved by (-0.045, 0.009, -0.003); force (-2.123, -2.216, -0.767); work (-0.039)
H15: at (-1.564, 1.651, 1.371); moved by (-0.036, -0.149, -0.046); force (-1.103, 4.681, 8.352); work (0.521)
H16: at (0.887, 2.030, 1.771); moved by (-0.079, 0.050, 0.035); force (0.928, -0.876, -1.836); work (0.091)
H17: at (1.279, 2.365, -0.014); moved by (0.124, 0.065, -0.024); force (-0.496, -0.842, 0.644); work (0.066)
H18: at (2.118, 1.006, 0.755); moved by (0.055, 0.016, -0.018); force (-0.522, 0.256, 0.383); work (0.016)
H19: at (0.253, 0.824, -1.582); moved by (0.016, 0.057, 0.070); force (0.231, -1.057, 0.573); work (0.008)
H20: at (2.291, -1.075, -0.927); moved by (-0.092, -0.051, 0.047); force (3.964, 0.306, 0.635); work (0.175)
H21: at (-1.623, -1.451, -0.733); moved by (-0.103, 0.062, -0.050); force (0.496, 0.058, 0.092); work (0.026)
H22: at (-1.373, -1.033, -2.364); moved by (-0.071, -0.077, -0.003); force (0.162, 0.850, -1.098); work (0.037)

Sum of the work: 5.103 eV. Energy above the relaxed shape: 5.356 eV

N#Cc1ccc([C@H](NC(F)(F)F)C(=O)O)cc1

N1: at (-2.631, -3.629, -3.466); moved by (0.000, 0.000, 0.000); force (0.012, 0.013, 0.016); work (0.000)
C2: at (-2.111, -2.858, -2.776); moved by (0.000, 0.000, 0.000); force (-0.013, -0.010, -0.024); work (0.000)
C3: at (-1.468, -1.901, -1.922); moved by (0.000, 0.000, 0.000); force (0.000, -0.031, 0.029); work (0.000)
C4: at (-1.254, -0.600, -2.373); moved by (0.000, 0.000, 0.000); force (-0.002, 0.028, -0.021); work (0.000)
C5: at (-0.634, 0.321, -1.541); moved by (0.000, 0.000, 0.000); force (0.016, -0.001, 0.019); work (0.000)
C6: at (-0.226, -0.046, -0.263); moved by (0.000, 0.000, 0.000); force (-0.008, -0.007, 0.005); work (0.000)
C7: at (0.476, 0.956, 0.630); moved by (0.000, 0.000, 0.000); force (0.074, -0.040, 0.048); work (0.000)
N8: at (1.868, 0.577, 0.836); moved by (0.000, 0.000, 0.000); force (-0.323, -0.823, 0.468); work (0.000)
C9: at (2.732, 1.657, 1.056); moved by (0.000, 0.000, 0.000); force (-0.889, -4.609, 6.563); work (0.000)
F10: at (2.838, 2.310, 0.086); moved by (-0.013, -0.089, 0.133); force (1.006, 5.947, -8.957); work (0.867)
F11: at (3.931, 1.209, 1.407); moved by (0.000, 0.000, 0.000); force (0.628, -0.602, 0.714); work (0.000)
F12: at (2.327, 2.508, 2.026); moved by (0.000, 0.000, 0.000); force (-0.327, 0.137, 1.175); work (0.000)
C13: at (-0.267, 1.038, 1.955); moved by (0.000, 0.000, 0.000); force (0.013, -0.007, 0.000); work (0.000)
O14: at (0.043, 0.412, 2.933); moved by (0.000, 0.000, 0.000); force (-0.012, 0.002, 0.010); work (0.000)
O15: at (-1.332, 1.843, 1.881); moved by (0.000, 0.000, 0.000); force (-0.033, 0.019, 0.012); work (0.000)
C16: at (-0.448, -1.349, 0.185); moved by (0.000, 0.000, 0.000); force (0.010, 0.011, 0.007); work (0.000)
C17: at (-1.064, -2.277, -0.639); moved by (0.000, 0.000, 0.000); force (0.002, 0.014, -0.015); work (0.000)
H18: at (-1.569, -0.318, -3.367); moved by (0.000, 0.000, 0.000); force (-0.004, -0.005, -0.004); work (0.000)
H19: at (-0.463, 1.330, -1.890); moved by (0.000, 0.000, 0.000); force (-0.009, -0.009, -0.002); work (0.000)
H20: at (0.444, 1.931, 0.148); moved by (0.000, 0.000, 0.000); force (-0.032, 0.015, 0.002); work (0.000)
H21: at (1.953, -0.081, 1.602); moved by (0.000, 0.000, 0.000); force (-0.112, -0.041, -0.017); work (0.000)
H22: at (-1.780, 1.803, 2.737); moved by (0.000, 0.000, 0.000); force (0.010, 0.000, -0.014); work (0.000)
H23: at (-0.144, -1.638, 1.183); moved by (0.000, 0.000, 0.000); force (-0.001, 0.005, -0.012); work (0.000)
H24: at (-1.236, -3.287, -0.297); moved by (0.000, 0.000, 0.000); force (-0.006, -0.005, 0.001); work (0.000)

Sum of the work: 0.867 eV. Energy above the relaxed shape: 0.726 eV